Reaction enthalpies from bond strengths (computed, gas phase, 298.15 K, bond dissociation enthalpies in kJ/mol, ±1.9 kJ/mol)

CC(O)(O)C(N)=O + CCl (chloromethane) -> CNC(=O)C(C)(O)O + Cl (hydrogen chloride); broken N-H in CC(O)(O)C(N)=O 482.9, C-Cl in CCl (chloromethane) 349.7; formed N-C in CNC(=O)C(C)(O)O 411.9, H-Cl in Cl (hydrogen chloride) 431.1; ΔH 832.6 - 843.0 = -10.4 kJ/mol

CC(O)(O)C=O + Cl (hydrogen chloride) -> CC(O)(O)Cl + C=O (formaldehyde); broken C-C in CC(O)(O)C=O 335.3, Cl-H in Cl (hydrogen chloride) 431.1; formed C-Cl in CC(O)(O)Cl 354.7, C-H in C=O (formaldehyde) 368.5; ΔH 766.4 - 723.2 = 43.2 kJ/mol